# Enthalpies of isomers, computed (gas phase, 298.15 K)

## C13H13NO4 (±1.2 kJ/mol)

isomer	enthalpy above the lowest of these (kJ/mol)
CC(=O)O[C@H]1C(=O)NC(=O)[C@@H]1c1ccc(C)cc1	0
CC(=O)O[C@H]1C(=O)NC(=O)[C@H]1c1ccc(C)cc1	0

## C5H11BrO3 (±0.8 kJ/mol)

isomer	enthalpy above the lowest of these (kJ/mol)
OCCC[C@H](O)[C@H](O)Br	0
OCCC[C@H](O)[C@@H](O)Br	3

## C9H8F2N2O2 (±1 kJ/mol)

isomer	enthalpy above the lowest of these (kJ/mol)
O=[N+]([O-])c1ccc(C/N=C/C(F)F)cc1	0
O=[N+]([O-])c1ccc(C/N=C\C(F)F)cc1	19

## C8H15NO2 (±2 kJ/mol)

isomer	enthalpy above the lowest of these (kJ/mol)
CC(=O)N[C@H]1CCO[C@@H](C)C1	0
CC(=O)C[C@H](N=O)C(C)(C)C	237